## Electron affinities of radicals (computed, gas phase, 298.15 K, machine-learned potential, ±0.6 kcal/mol)

radical	anion	electron affinity (kcal/mol)
[O]C(=O)CCC(=O)c1ccc(Cl)cc1	O=C([O-])CCC(=O)c1ccc(Cl)cc1	88.9
O=C(O)[CH]CC(=O)c1ccc(Cl)cc1	O=C(O)[CH-]CC(=O)c1ccc(Cl)cc1	56.2
O=C(O)C[CH]C(=O)c1ccc(Cl)cc1	O=C(O)C[CH-]C(=O)c1ccc(Cl)cc1	73.3
CC([O])=CC(F)(F)F	CC([O-])=CC(F)(F)F	62.5
[CH2]S(=O)(=O)c1ccc2c(CN)c[nH]c2c1	[CH2-]S(=O)(=O)c1ccc2c(CN)c[nH]c2c1	53.0
CS(=O)(=O)c1ccc2c(C[NH])c[nH]c2c1	CS(=O)(=O)c1ccc2c(C[NH-])c[nH]c2c1	29.0
CS(=O)(=O)c1ccc2c(c1)[N]C=C2CN	CS(=O)(=O)c1ccc2c(CN)c[n-]c2c1	72.1
[C]#CCCC(=O)SCc1ccc(C)cc1	[C-]#CCCC(=O)SCc1ccc(C)cc1	71.6
C#CC[CH]C(=O)SCc1ccc(C)cc1	C#CC[CH-]C(=O)SCc1ccc(C)cc1	54.6
O=C(OC1=NN=N[N]1)n1nc2cccc(C(O)c3ncn[nH]3)c2n1	O=C(Oc1nnn[n-]1)n1nc2cccc(C(O)c3ncn[nH]3)c2n1	108.9
[O]C(c1ncn[nH]1)c1cccc2nn(C(=O)Oc3nnn[nH]3)nc12	O=C(Oc1nnn[nH]1)n1nc2cccc(C([O-])c3ncn[nH]3)c2n1	82.8
O=C(Oc1nnn[nH]1)n1nc2cccc(C(O)C3=NC=N[N]3)c2n1	O=C(Oc1nnn[nH]1)n1nc2cccc(C(O)c3ncn[n-]3)c2n1	93.8
[O]OCCc1ccc(Cl)cc1	[O-]OCCc1ccc(Cl)cc1	40.9
CN(C)[C](O)C(=O)OCCN	CN(C)[C-](O)C(=O)OCCN	27.9
CN(C)C([O])C(=O)OCCN	CN(C)C([O-])C(=O)OCCN	67.6
CN(C)C(O)C(=O)OCC[NH]	CN(C)C(O)C(=O)OCC[NH-]	31.1